Bond lengths and angles of C#Cn1nnc(C[C@H]2C[C@H]3[C@@H]4CCC[C@H]4O[C@H]3N2)n1, computed (gas phase, atoms numbered as in the SMILES, hydrogens last)

bond: length (Å)
- C1#C2: 1.200
- C2-N3: 1.354
- N3:N4: 1.340
- N4:N5: 1.296
- N5:C6: 1.364
- C6-C7: 1.482
- C7-C8: 1.543
- C8-C9: 1.535
- C9-C10: 1.536
- C10-C11: 1.524
- C11-C12: 1.518
- C12-C13: 1.567
- C13-C14: 1.563
- C14-C15: 1.509
- C15-O16: 1.413
- O16-C17: 1.457
- C17-N18: 1.424
- C6:N19: 1.322
- N19:N3: 1.339
- N18-C8: 1.458
- C17-C10: 1.566
- C15-C11: 1.509

angle: value (degrees)
- C1-C2-N3: 179.5
- C2-N3-N4: 122.8
- C2-N3-N19: 123.5
- N4-N3-N19: 113.7
- N3-N4-N5: 105.6
- N4-N5-C6: 107.2
- N5-C6-C7: 123.6
- N5-C6-N19: 112.0
- C7-C6-N19: 124.3
- C6-C7-C8: 112.0
- C7-C8-C9: 114.8
- C7-C8-N18: 113.2
- C9-C8-N18: 101.4
- C8-C9-C10: 105.2